Calculated conformers of CCOc1nnc2c(C)ccc(Cl)c2n1 (gas phase, atoms numbered as in the SMILES, hydrogens last, machine-learned potential, ±0.1 kcal/mol)

conformer	shape	energy above the lowest (kcal/mol)
1	C1-C2-O3-C4 -180°; C2-O3-C4-N5 -180°	0.00
2	C1-C2-O3-C4 81°; C2-O3-C4-N5 -180°	0.32
3	C1-C2-O3-C4 180°; C2-O3-C4-N5 0°	1.63
4	C1-C2-O3-C4 80°; C2-O3-C4-N5 2°	1.98